Conformers, calculated (isolated molecules, atoms numbered as in the SMILES, hydrogens last, ±0.4 kJ/mol):

O=C(Nc1cccnc1CO[C@H]1CCSCCN1)c1cccnc1:

conformer	shape	ΔE (kJ/mol)
1	O1-C2-N3-C4 5°; C2-N3-C4-C5 8°; N8-C9-C10-O11 128°; C9-C10-O11-C12 -57°; C10-O11-C12-C13 -179°; hydrogen bond N3-H···O11 1.94 Å	0.0
2	O1-C2-N3-C4 5°; C2-N3-C4-C5 11°; N8-C9-C10-O11 124°; C9-C10-O11-C12 -57°; C10-O11-C12-C13 -178°; hydrogen bond N3-H···O11 1.99 Å	0.0
3	O1-C2-N3-C4 5°; C2-N3-C4-C5 8°; N8-C9-C10-O11 139°; C9-C10-O11-C12 -89°; C10-O11-C12-C13 66°; hydrogen bond N3-H···O11 1.86 Å	2.9
4	O1-C2-N3-C4 3°; C2-N3-C4-C5 14°; N8-C9-C10-O11 130°; C9-C10-O11-C12 -68°; C10-O11-C12-C13 161°; hydrogen bond N3-H···O11 1.93 Å	19.3
5	O1-C2-N3-C4 6°; C2-N3-C4-C5 13°; N8-C9-C10-O11 126°; C9-C10-O11-C12 -72°; C10-O11-C12-C13 114°; hydrogen bond N3-H···O11 1.98 Å	27.3

CP(C)c1cccc([C@H](N)S(N)(=O)=O)c1:

conformer	shape	ΔE (kJ/mol)
1	C1-P2-C4-C5 -48°; C7-C8-C9-N10 -158°; C8-C9-N10-H26 176°; C8-C9-S11-N12 58°; C9-S11-N12-H28 59°	0.0
2	C1-P2-C4-C5 14°; C7-C8-C9-N10 14°; C8-C9-N10-H26 178°; C8-C9-S11-N12 60°; C9-S11-N12-H28 -100°	1.8
3	C1-P2-C4-C5 -128°; C7-C8-C9-N10 -126°; C8-C9-N10-H26 -176°; C8-C9-S11-N12 -58°; C9-S11-N12-H28 104°	2.8
4	C1-P2-C4-C5 -127°; C7-C8-C9-N10 52°; C8-C9-N10-H26 -177°; C8-C9-S11-N12 -58°; C9-S11-N12-H28 104°	4.1
5	C1-P2-C4-C5 -105°; C7-C8-C9-N10 54°; C8-C9-N10-H26 -177°; C8-C9-S11-N12 -58°; C9-S11-N12-H28 102°	4.5